Calculated enthalpies of homolysis (isolated molecules, 298.15 K, ±0.5 kcal/mol):

**O=C1OCC1c1ccncc1**

bond: radicals formed; enthalpy of homolysis (kcal/mol)
C-C: O=C1[CH]CO1 + [c]1ccncc1; 101.2
C-H: O=C1O[CH]C1c1ccncc1 + hydrogen atom, [H]; 101.6
C-H: O=C1OC[C]1c1ccncc1 + hydrogen atom, [H]; 87.0
C-H: O=C1OCC1c1[c]cncc1 + hydrogen atom, [H]; 113.0
C-H: O=C1OCC1c1c[c]ncc1 + hydrogen atom, [H]; 107.4

**O=CC1COC1=O**

C-C: formyl radical, [CH]=O + O=C1[CH]CO1; 81.1
C-H: O=[C]C1COC1=O + hydrogen atom, [H]; 91.3
C-H: O=C[C]1COC1=O + hydrogen atom, [H]; 93.9
C-H: O=CC1[CH]OC1=O + hydrogen atom, [H]; 102.8

**C#CC1COC(=O)C1C(N)=O**

C-C: [C]#C + NC(=O)C1[CH]COC1=O; 122.6
C-C: C#CC1[CH]C(=O)OC1 + N[C]=O; 85.3
C-N: C#CC1COC(=O)C1[C]=O + amino radical, [NH2]; 104.5
C-H: [C]#CC1COC(=O)C1C(N)=O + hydrogen atom, [H]; 133.7
C-H: C#C[C]1COC(=O)C1C(N)=O + hydrogen atom, [H]; 88.8
C-H: C#CC1[CH]OC(=O)C1C(N)=O + hydrogen atom, [H]; 99.0
C-H: C#CC1COC(=O)[C]1C(N)=O + hydrogen atom, [H]; 92.4
N-H: C#CC1COC(=O)C1C([NH])=O + hydrogen atom, [H]; 114.8